# Electron affinities of radicals, calculated (isolated molecules, 298.15 K, from a machine-learned potential, ±0.6 kcal/mol)

radical                         anion                            electron affinity (kcal/mol)
C=Cc1cccc(C(=O)[CH]C(F)(F)F)c1  C=Cc1cccc(C(=O)[CH-]C(F)(F)F)c1  68.9